Enthalpies of homolysis of COCCSSC, computed (isolated molecules, 298.15 K, machine-learned potential, ±0.4 kcal/mol)

bond	radicals formed	enthalpy of homolysis (kcal/mol)
C-O	[CH3] + CSSCC[O]	83.4
C-O	C[O] + [CH2]CSSC	84.5
C-C	[CH2]OC + [CH2]SSC	81.1
C-S	[CH2]COC + CS[S]	59.6
S-S	COCC[S] + C[S]	64.6
C-S	COCCS[S] + [CH3]	58.4
C-H	[CH2]OCCSSC + [H]	96.5
C-H	CO[CH]CSSC + [H]	93.3
C-H	COC[CH]SSC + [H]	94.1
C-H	[CH2]SSCCOC + [H]	95.3